## Calculated heats of reaction (isolated molecules, 298.15 K, ±0.7 kcal/mol)

| reaction | type | reaction enthalpy (kcal/mol) | Gibbs energy of reaction (kcal/mol) | log10 K |
| --- | --- | --- | --- | --- |
| Nc1ccc(C=CC2CC2)cc1 + nitric acid, O[N+](=O)[O-] → Nc1ccc(C=CC2CC2)cc1[N+](=O)[O-] + water, O | nitration of the aromatic ring with nitric acid | -32.5 | -30.7 | 22.5 |
| Nc1ccc(C=CC=O)cc1 + methanol, CO → COC(O)C=Cc1ccc(N)cc1 | addition of methanol to the carbonyl group | -6.2 | 6.4 | -4.7 |
| Nc1ccc(C=CO)cc1 + hydrogen bromide, Br → Nc1ccc(C(Br)CO)cc1 | addition of hydrogen bromide to the C=C bond | -12.6 | -1.9 | 1.4 |
| Nc1ccc(C=C[N+](=O)[O-])cc1 + hydrogen, [H][H] → Nc1ccc(CC[N+](=O)[O-])cc1 | hydrogenation of the C=C bond | -26.5 | -17.7 | 13.0 |